Bond lengths and angles of C[S@@](=O)N[C@H](C(=O)O)c1cccs1 (calculated, gas phase, atoms numbered as in the SMILES, hydrogens last)

bond: length (Å)
- C1-S2: 1.791
- S2=O3: 1.475
- S2-N4: 1.687
- N4-C5: 1.459
- C5-C6: 1.521
- C6=O7: 1.203
- C6-O8: 1.337
- C5-C9: 1.506
- C9:C10: 1.367
- C10:C11: 1.421
- C11:C12: 1.366
- C12:S13: 1.711
- S13:C9: 1.717
- C1-H14: 1.087
- C1-H15: 1.088
- C1-H16: 1.087
- N4-H17: 1.016
- C5-H18: 1.097
- O8-H19: 0.966
- C10-H20: 1.079
- C11-H21: 1.079
- C12-H22: 1.076

angle: value (degrees)
- C1-S2-O3: 104.7
- C1-S2-N4: 96.8
- O3-S2-N4: 110.3
- S2-N4-C5: 115.9
- N4-C5-C6: 108.0
- N4-C5-C9: 111.6
- C6-C5-C9: 111.0
- C5-C6-O7: 124.5
- C5-C6-O8: 111.6
- O7-C6-O8: 123.9
- C5-C9-C10: 127.1
- C5-C9-S13: 121.6
- C10-C9-S13: 111.3
- C9-C10-C11: 112.6